**Conformers (calculated, isolated molecules, atoms numbered as in the SMILES, hydrogens last, ±0.4 kJ/mol)**

C#CN([C@H](C(C)=O)n1cccn1)[C@@H]1CN[C@H]2CCC[C@H]21:

conformer: shape, ΔE (kJ/mol)
1: C2-N3-C4-C5 -148°; N3-C4-C5-C6 -177°; N3-C4-N8-C9 -82°; C2-N3-C13-C14 66°, 0.00
2: C2-N3-C4-C5 50°; N3-C4-C5-C6 52°; N3-C4-N8-C9 68°; C2-N3-C13-C14 59°, 1.23
3: C2-N3-C4-C5 -24°; N3-C4-C5-C6 -75°; N3-C4-N8-C9 36°; C2-N3-C13-C14 49°, 10.16
4: C2-N3-C4-C5 -142°; N3-C4-C5-C6 -173°; N3-C4-N8-C9 -80°; C2-N3-C13-C14 158°, 10.65

C#CN([C@H](C(C)=O)n1cccn1)[C@@H]1CN[C@H]2CCC[C@@H]21:

1: C2-N3-C4-C5 -139°; N3-C4-C5-C6 -176°; N3-C4-N8-C9 -92°; C2-N3-C13-C14 61°, 0.00
2: C2-N3-C4-C5 -91°; N3-C4-C5-C6 -176°; N3-C4-N8-C9 -91°; C2-N3-C13-C14 19°, 0.93
3: C2-N3-C4-C5 -130°; N3-C4-C5-C6 81°; N3-C4-N8-C9 82°; C2-N3-C13-C14 58°, 7.61
4: C2-N3-C4-C5 -128°; N3-C4-C5-C6 -20°; N3-C4-N8-C9 -102°; C2-N3-C13-C14 60°, 10.78

C#CN([C@H](C(C)=O)n1cccn1)[C@@H]1CN[C@@H]2CCC[C@@H]21:

1: C2-N3-C4-C5 52°; N3-C4-C5-C6 51°; N3-C4-N8-C9 72°; C2-N3-C13-C14 -51°, 0.00
2: C2-N3-C4-C5 54°; N3-C4-C5-C6 -162°; N3-C4-N8-C9 61°; C2-N3-C13-C14 -51°, 9.13
3: C2-N3-C4-C5 -144°; N3-C4-C5-C6 -170°; N3-C4-N8-C9 -84°; C2-N3-C13-C14 163°, 15.26
4: C2-N3-C4-C5 -68°; N3-C4-C5-C6 -26°; N3-C4-N8-C9 -89°; C2-N3-C13-C14 -6°, 17.82
5: C2-N3-C4-C5 -54°; N3-C4-C5-C6 -40°; N3-C4-N8-C9 -116°; C2-N3-C13-C14 154°, 19.75

C#CN([C@H]1CN[C@@H]2CCC[C@H]21)[C@H](C(C)=O)n1cccn1:

1: C2-N3-C4-C5 -50°; C2-N3-C12-C13 -147°; N3-C12-C13-C14 -177°; N3-C12-N16-C17 -84°, 0.00
2: C2-N3-C4-C5 163°; C2-N3-C12-C13 42°; N3-C12-C13-C14 -108°; N3-C12-N16-C17 28°, 3.34
3: C2-N3-C4-C5 -51°; C2-N3-C12-C13 -133°; N3-C12-C13-C14 -25°; N3-C12-N16-C17 -85°, 7.63

CP(C)[C@]12CCCC[C@H]1[C@H]([Si](C)(C)C)OC2:

1: C1-P2-C4-C5 175°; C9-C10-Si11-C12 -179°; P2 on C4 axial; C16 on C4 equatorial; C10 on C9 axial, 0.00
2: C1-P2-C4-C5 -66°; C9-C10-Si11-C12 176°; P2 on C4 axial; C16 on C4 equatorial; C10 on C9 axial, 5.87
3: C1-P2-C4-C5 -64°; C9-C10-Si11-C12 -179°, 6.43
4: C1-P2-C4-C5 -180°; C9-C10-Si11-C12 -57°, 9.84

CP(C)[C@]12CCCC[C@H]1[C@@H]([Si](C)(C)C)OC2:

1: C1-P2-C4-C5 -43°; C9-C10-Si11-C12 -171°; P2 on C4 equatorial; C16 on C4 axial; C10 on C9 equatorial, 0.00
2: C1-P2-C4-C5 -167°; C9-C10-Si11-C12 -174°; P2 on C4 equatorial; C16 on C4 axial; C10 on C9 equatorial, 7.05
3: C1-P2-C4-C5 -167°; C9-C10-Si11-C12 -64°, 12.87
4: C1-P2-C4-C5 -59°; C9-C10-Si11-C12 -50°, 13.01
5: C1-P2-C4-C5 -176°; C9-C10-Si11-C12 -178°, 14.46